Distorted molecules: calculated positions (Å) and forces (eV/Å, ±0.009); atoms in the order of the SMILES, hydrogens last

CC(=O)[C@@H](CC(F)F)C(=O)O

Energy above the relaxed shape: 1.42 eV

atom  x (Å)  y (Å)  z (Å)  Fx (eV/Å)  Fy (eV/Å)  Fz (eV/Å)
C1    0.39   1.38   1.84   -2.38      -1.47      -3.02
C2    -0.15  0.06   1.20   -0.82      -0.23      -0.40
O3    -0.55  -0.92  1.80   0.74       1.34       -0.33
C4    -0.30  0.04   -0.38  -1.42      1.64       1.19
C5    0.23   -1.23  -0.94  1.01       1.38       -0.07
C6    1.73   -1.14  -1.01  1.93       -1.14      1.09
F7    2.22   -0.16  -1.84  -0.73      -0.69      0.88
F8    2.32   -0.88  0.32   -1.28      -0.26      -2.51
C9    -1.88  0.21   -0.70  8.32       4.00       4.72
O10   -2.43  -0.51  -1.35  -5.40      -5.31      -4.91
O11   -2.26  1.36   -0.16  4.76       -0.01      1.49
H12   -0.31  2.17   1.45   1.10       -0.51      0.48
H13   0.31   1.22   2.85   0.03       0.10       2.45
H14   1.39   1.44   1.48   0.95       0.65       -0.21
H15   0.17   0.95   -0.80  -0.17      -0.70      0.19
H16   -0.05  -2.05  -0.31  -0.11      -0.69      0.39
H17   -0.13  -1.38  -1.93  -0.20      -0.25      -0.60
H18   2.17   -2.12  -1.34  -0.11      1.10       0.34
H19   -3.11  1.46   -0.34  -6.24      1.04       -1.15

Bond to hydrogen, length, relaxed length, force on H away from its neighbour:
C1–H12 1.13 1.09 -1.21
C1–H13 1.03 1.08 2.39
C1–H14 1.06 1.09 1.00
C4–H15 1.11 1.09 -0.72
C5–H16 1.07 1.08 0.79
C5–H17 1.06 1.09 0.66
C6–H18 1.12 1.09 -1.10
O11–H19 0.87 0.96 6.42

O=C(O)C1CCC1

Energy above the relaxed shape: 7.01 eV

atom  x (Å)  y (Å)  z (Å)  Fx (eV/Å)  Fy (eV/Å)  Fz (eV/Å)
O1    0.71   2.10   -0.93  5.75       -4.83      1.85
C2    1.41   0.95   -0.58  -12.60     2.79       -2.43
O3    2.59   0.63   -0.39  4.47       4.89       -1.00
C4    0.30   -0.22  -0.41  23.03      -2.60      7.21
C5    -0.18  -0.33  1.24   0.35       3.90       -1.53
C6    -1.46  -0.72  0.55   -3.11      -2.91      3.50
C7    -0.86  -0.11  -0.69  -21.92     -2.00      -8.34
H8    2.94   1.66   -0.66  -0.06      -3.50      1.16
H9    0.95   -1.20  -0.60  -1.84      1.68       0.21
H10   0.40   -0.87  1.93   0.31       -0.81      0.72
H11   -0.32  0.76   1.52   0.70       -1.15      0.05
H12   -2.56  -0.60  1.08   2.63       0.98       -1.51
H13   -1.49  -1.83  0.70   0.34       0.31       -1.49
H14   -1.33  0.84   -0.84  0.33       0.52       -0.35
H15   -1.38  -0.93  -1.68  1.62       2.74       1.96

Bond to hydrogen, length, relaxed length, force on H away from its neighbour:
O3–H8 1.12 0.96 -3.51
C4–H9 1.19 1.09 -2.42
C5–H10 1.05 1.09 1.06
C5–H11 1.13 1.10 -1.18
C6–H12 1.23 1.08 -2.91
C6–H13 1.12 1.09 -0.52
C7–H14 1.07 1.09 0.37
C7–H15 1.39 1.08 -3.63